## Proton affinities, calculated (isolated molecules, 298.15 K, ±0.5 kcal/mol)

### O=P(O)(O)OC=CCl

ion formed	atom	proton affinity (kcal/mol)
OP(O)(=[OH+])OC=CCl	O	201.7
O=P(O)(O)[OH+]C=CCl	O	172.6
O=P(O)([OH2+])OC=CCl	O	172.3

### O=P(O)(O)OC=CO

ion formed	atom	proton affinity (kcal/mol)
OC=COP(O)(O)=[OH+]	O	204.8
O=P(O)([OH2+])OC=CO	O	177.2
O=P(O)(O)[OH+]C=CO	O	174.0